**Isomers, calculated (gas phase, 298.15 K, from a machine-learned potential, ±0.3 kcal/mol)**

C5H7N3O2:

isomer	ΔH relative to the lowest isomer listed (kcal/mol)
NCc1c[nH]c(C(=O)O)n1	0.0
NCc1cc(C(=O)O)[nH]n1	13.3
NC(=O)c1cc(CO)n[nH]1	14.8
CC(=O)Oc1cc(N)n[nH]1	21.0

C13H25F:

isomer	ΔH relative to the lowest isomer listed (kcal/mol)
CC(C)C[C@@H](C)[C@@H]1CCCC[C@H](F)C1	0.0
CC(C)C[C@@H](C)[C@@H]1CCCC[C@@H](F)C1	0.4
CC(C)C[C@@H](C)[C@H]1CCCC[C@@H](F)C1	0.4
CC(C)C[C@@H](C)[C@H]1CCCC[C@H](F)C1	0.9